Calculated geometry (gas phase, Å, at the energy minimum)

24
C6H12BNO3S
B -2.05 0.95 -0.65
H 2.52 -1.74 -0.15
H 2.18 1.41 0.70
H 3.00 0.42 1.93
N 0.57 -1.85 -0.85
H -1.46 -1.59 -1.24
C 2.04 0.69 1.51
H 1.28 -1.28 1.80
H -3.64 1.59 0.35
H -0.42 -0.72 -2.38
C -0.53 -1.01 -1.33
H 0.90 -2.44 -1.60
H -3.33 1.67 -1.98
S -0.27 1.49 2.00
C 1.67 -1.07 -0.30
O -2.46 1.27 -1.91
O -2.80 1.15 0.47
H -0.92 -0.76 1.38
H 2.00 -0.26 -0.96
H 0.09 1.00 -0.88
C 1.22 -0.50 1.04
C -0.24 -0.01 0.96
O 1.29 1.30 2.56
C -0.63 0.28 -0.49
SMILES: OB(O)[C@@H]1CNC[C@H]2COS[C@H]21